**Conformers of N#CCCNC(=O)[C@@H](N)[SiH3] (computed, gas phase, atoms numbered as in the SMILES, hydrogens last, ±0.1 kcal/mol)**

| conformer | shape | relative energy (kcal/mol) |
| --- | --- | --- |
| 1 | C2-C3-C4-N5 59°; C3-C4-N5-C6 72°; C4-N5-C6-O7 5°; N5-C6-C8-N9 14°; C6-C8-N9-H17 -155° | 0.00 |
| 2 | C2-C3-C4-N5 178°; C3-C4-N5-C6 73°; C4-N5-C6-O7 2°; N5-C6-C8-N9 -14°; C6-C8-N9-H17 159° | 0.81 |
| 3 | C2-C3-C4-N5 178°; C3-C4-N5-C6 75°; C4-N5-C6-O7 -3°; N5-C6-C8-N9 9°; C6-C8-N9-H17 94° | 1.35 |
| 4 | C2-C3-C4-N5 59°; C3-C4-N5-C6 75°; C4-N5-C6-O7 4°; N5-C6-C8-N9 159°; C6-C8-N9-H17 -69° | 1.82 |